Distorted molecules: computed positions (nm) and forces (kJ/mol/nm, ±9); atoms in the order of the SMILES, hydrogens last

**C=C(C)CCCSC**

Energy above the relaxed shape: 121.1 kJ/mol

atom	x (nm)	y (nm)	z (nm)	Fx (kJ/mol/nm)	Fy (kJ/mol/nm)	Fz (kJ/mol/nm)
C1	0.0818	-0.2389	-0.0137	2399	-336	359
C2	-0.0287	-0.1691	-0.0207	-1399	-1048	-410
C3	-0.1373	-0.2092	-0.1111	-545	207	-1266
C4	-0.0640	-0.0645	0.0716	-939	2840	-56
C5	-0.0818	0.0787	0.0014	510	-1933	-1081
C6	0.0463	0.1199	-0.0763	-113	-2398	1117
S7	0.1942	0.1309	0.0271	-9	1408	544
C8	0.1523	0.2827	0.1297	-6875	-1599	-5174
H9	0.1633	-0.2107	0.0549	-532	-86	-210
H10	0.1068	-0.3209	-0.0798	-297	7	-67
H11	-0.1611	-0.1384	-0.1882	-177	1165	-41
H12	-0.2311	-0.2347	-0.0665	-464	24	759
H13	-0.1146	-0.2887	-0.1755	769	-1624	-433
H14	0.0128	-0.0532	0.1417	1150	228	1161
H15	-0.1553	-0.0851	0.1282	-53	-152	-260
H16	-0.1024	0.1510	0.0768	-454	571	461
H17	-0.1644	0.0707	-0.0739	469	306	764
H18	0.0745	0.0365	-0.1444	-282	606	192
H19	0.0287	0.2069	-0.1311	-25	1409	-848
H20	0.0698	0.2538	0.1976	284	247	-410
H21	0.2239	0.3119	0.1836	5789	1974	3745
H22	0.1144	0.3719	0.0622	793	-1817	1156

**Fc1ccc(C/C=C/c2ccc(Cl)cc2)cc1**

Energy above the relaxed shape: 48.6 kJ/mol

atom	x (nm)	y (nm)	z (nm)	Fx (kJ/mol/nm)	Fy (kJ/mol/nm)	Fz (kJ/mol/nm)
F1	-0.3420	0.4181	-0.0453	389	-20	272
C2	-0.2631	0.3332	0.0247	-861	-895	-359
C3	-0.1282	0.3607	0.0409	-813	-808	424
C4	-0.0506	0.2692	0.1091	-783	-1084	727
C5	-0.1083	0.1496	0.1631	1480	1445	-847
C6	-0.0220	0.0500	0.2326	1641	1411	118
C7	0.0481	-0.0484	0.1438	396	-182	858
C8	0.0402	-0.0460	0.0115	1267	-2442	-428
C9	0.1088	-0.1485	-0.0753	-2	282	-487
C10	0.1620	-0.2724	-0.0304	-915	2315	-582
C11	0.2288	-0.3561	-0.1158	-274	6	-648
C12	0.2409	-0.3251	-0.2501	-263	1219	-296
Cl13	0.3256	-0.4327	-0.3584	-295	349	283
C14	0.1874	-0.2013	-0.2975	1359	-1991	-1549
C15	0.1222	-0.1176	-0.2138	-851	1455	1492
C16	-0.2407	0.1265	0.1402	-1267	-1382	147
C17	-0.3215	0.2138	0.0690	-522	922	-201
H18	-0.0898	0.4507	0.0042	551	1087	-487
H19	0.0531	0.2899	0.1263	401	13	9
H20	-0.0783	0.0016	0.3065	-849	-951	1008
H21	0.0550	0.1081	0.2915	-511	-595	-539
H22	0.1138	-0.1232	0.1947	-640	670	-445
H23	-0.0190	0.0227	-0.0411	-677	957	-459
H24	0.1463	-0.2950	0.0715	69	-541	880
H25	0.2628	-0.4481	-0.0788	578	-1078	297
H26	0.2028	-0.1778	-0.4038	-187	-46	556
H27	0.0826	-0.0199	-0.2511	354	-983	325
H28	-0.2841	0.0311	0.1758	214	649	-170
H29	-0.4295	0.1937	0.0517	1008	218	100

**Nc1ccc(C/C=C/CO)cc1**

Energy above the relaxed shape: 161.8 kJ/mol

atom	x (nm)	y (nm)	z (nm)	Fx (kJ/mol/nm)	Fy (kJ/mol/nm)	Fz (kJ/mol/nm)
N1	-0.1107	-0.4196	0.0888	-989	-65	657
C2	-0.0762	-0.3058	0.0239	1189	4150	-755
C3	-0.1497	-0.1838	0.0329	-1747	-3849	1501
C4	-0.1017	-0.0680	-0.0165	-825	3830	-812
C5	0.0176	-0.0514	-0.0821	1808	-4773	958
C6	0.0754	0.0727	-0.1310	-3204	1490	-2222
C7	0.1006	0.1733	-0.0285	1255	-583	1482
C8	0.0395	0.2889	-0.0114	1003	1677	251
C9	0.0767	0.3919	0.0998	-2606	-1244	-3469
O10	-0.0409	0.4124	0.1684	-829	2508	888
C11	0.0969	-0.1805	-0.0889	1435	7873	-2960
C12	0.0509	-0.2889	-0.0395	-1522	-6772	2197
H13	-0.0791	-0.5010	0.0452	914	-1328	-654
H14	-0.2099	-0.4266	0.0889	-847	-128	485
H15	-0.2515	-0.1912	0.0835	1364	402	-678
H16	-0.1670	0.0241	-0.0081	675	-1042	38
H17	0.1568	0.0545	-0.1982	646	-55	-180
H18	-0.0108	0.1170	-0.1952	1419	-401	462
H19	0.1732	0.1388	0.0464	-29	420	-107
H20	-0.0344	0.3229	-0.0822	-225	35	-95
H21	0.1060	0.4865	0.0559	65	91	19
H22	0.1501	0.3521	0.1567	2462	-1048	1881
H23	-0.0788	0.3349	0.2038	-147	-1328	315
H24	0.1938	-0.1654	-0.1458	-1071	-777	926
H25	0.1087	-0.3847	-0.0433	-193	918	-129

**NC1=C[C@@H](F)C1**

Energy above the relaxed shape: 292.3 kJ/mol

atom	x (nm)	y (nm)	z (nm)	Fx (kJ/mol/nm)	Fy (kJ/mol/nm)	Fz (kJ/mol/nm)
N1	-0.0897	-0.0335	-0.1792	-1444	2815	-2122
C2	-0.0238	-0.0273	-0.0670	4329	1448	5791
C3	0.0596	-0.1026	0.0173	-1884	3493	641
C4	0.0529	-0.0146	0.1460	2133	2959	-5000
F5	0.1823	0.0633	0.1966	-2250	-2176	-783
C6	-0.0086	0.0978	0.0335	-8205	-6822	4097
H7	-0.0704	-0.1035	-0.2473	123	-343	-250
H8	-0.1033	0.0655	-0.2158	-41	-2192	165
H9	0.0726	-0.2013	0.0186	877	-3717	-232
H10	0.0043	-0.0561	0.2311	-291	314	654
H11	0.0459	0.1765	0.0286	3564	4718	-1025
H12	-0.1259	0.1295	0.0881	3089	-497	-1936

**C=C(C)COC(=N)CC1CC1**

Energy above the relaxed shape: 411.1 kJ/mol

atom	x (nm)	y (nm)	z (nm)	Fx (kJ/mol/nm)	Fy (kJ/mol/nm)	Fz (kJ/mol/nm)
C1	-0.4156	-0.0557	-0.0136	70	1	-15
C2	-0.3148	0.0294	-0.0335	25	66	194
C3	-0.3245	0.1759	-0.0038	-2	23	-7
C4	-0.1857	-0.0184	-0.0918	101	-275	-606
O5	-0.0809	0.0160	0.0000	-6523	2510	3985
C6	0.0374	0.0009	-0.0063	2081	-7654	-16008
N7	0.0651	-0.0705	-0.1523	-1255	2330	4636
C8	0.1434	0.0225	0.0665	4010	2276	6001
C9	0.2867	0.0084	0.0237	-112	-212	-575
C10	0.3908	-0.0230	0.1271	-113	-13	105
C11	0.3511	-0.1275	0.0266	-8	46	36
H12	-0.4050	-0.1611	-0.0354	4	-14	4
H13	-0.5110	-0.0217	0.0245	15	2	-39
H14	-0.3059	0.2345	-0.0939	-4	2	-5
H15	-0.2492	0.2050	0.0693	-19	3	6
H16	-0.4229	0.2017	0.0348	24	-2	-1
H17	-0.1649	0.0300	-0.1875	206	-29	106
H18	-0.1859	-0.1261	-0.1081	223	48	60
H19	0.1647	-0.0870	-0.1632	288	159	398
H20	0.1241	-0.0405	0.1537	470	131	774
H21	0.1216	0.1248	0.0976	703	565	960
H22	0.3176	0.0743	-0.0564	-108	-33	4
H23	0.4880	0.0227	0.1168	-28	52	-9
H24	0.3572	-0.0360	0.2289	14	-15	27
H25	0.2906	-0.2100	0.0611	-10	18	-19
H26	0.4219	-0.1524	-0.0511	-49	15	-9

**FC1=C[C@@H]1c1cccs1**

Energy above the relaxed shape: 648.5 kJ/mol

atom	x (nm)	y (nm)	z (nm)	Fx (kJ/mol/nm)	Fy (kJ/mol/nm)	Fz (kJ/mol/nm)
F1	0.0295	0.3316	-0.0606	-2092	-1634	-570
C2	-0.0678	0.2302	-0.0809	17431	12878	-1099
C3	-0.1673	0.1861	-0.0523	-18950	-3810	5527
C4	-0.0731	0.1038	-0.1150	2790	-10024	-4997
C5	-0.0146	-0.0194	-0.0334	2149	-869	175
C6	0.0385	-0.0248	0.0986	-1893	2430	-10
C7	0.0925	-0.1408	0.1456	-7323	-1069	-16708
C8	0.1003	-0.2545	0.0387	-6726	17348	1523
S9	0.0442	-0.1743	-0.1122	-953	593	1723
H10	-0.2730	0.1866	-0.0146	1589	-49	-406
H11	-0.0760	0.0717	-0.2313	-267	653	2408
H12	0.0245	0.0608	0.1713	182	-849	-1060
H13	0.1377	-0.1656	0.2120	8513	-3904	14375
H14	0.1370	-0.3333	0.0282	5549	-11693	-881

**C=CO[C@@H](/C=C/C1CCC1)[C@H]1CO1**

Energy above the relaxed shape: 775.6 kJ/mol

atom	x (nm)	y (nm)	z (nm)	Fx (kJ/mol/nm)	Fy (kJ/mol/nm)	Fz (kJ/mol/nm)
C1	-0.1767	-0.2582	0.0414	414	2008	-2181
C2	-0.1474	-0.2309	-0.0903	-805	-4053	5776
O3	-0.1316	-0.1210	-0.1446	565	5143	-3917
C4	-0.1812	-0.0051	-0.0899	7450	2825	-768
C5	-0.0719	0.0575	0.0102	-1855	103	-587
C6	0.0495	0.0179	0.0317	4647	-4429	-4241
C7	0.1794	0.0632	0.0985	-14831	1122	6151
C8	0.2288	-0.0252	0.2115	171	-4711	-6821
C9	0.3443	0.0475	0.1821	11610	2737	4353
C10	0.2977	0.1048	0.0557	4553	-679	-2068
C11	-0.2020	0.0979	-0.1975	-4142	83	3740
C12	-0.3419	0.1141	-0.2337	6156	8420	-5346
O13	-0.2789	0.2196	-0.1304	-105	-3667	-2561
H14	-0.1853	-0.1745	0.1102	-204	-387	58
H15	-0.1732	-0.3571	0.0737	-146	-1244	508
H16	-0.1156	-0.3014	-0.1564	399	-2528	-1378
H17	-0.2604	-0.0232	-0.0408	-5768	-1132	3409
H18	-0.0942	0.1466	0.0605	-1175	1290	536
H19	0.0846	-0.0743	-0.0390	-1056	1371	1438
H20	0.1176	0.1424	0.1667	1862	-339	-1034
H21	0.1915	-0.0393	0.2997	-2355	-258	4741
H22	0.2361	-0.1356	0.1568	26	2124	1450
H23	0.4639	-0.0135	0.1852	-3250	1348	-439
H24	0.3859	0.1346	0.2603	-1760	-1911	-1553
H25	0.3075	0.1991	0.0216	748	2900	-747
H26	0.3237	0.0348	-0.0151	1207	-1216	-2294
H27	-0.1160	0.1226	-0.2431	2261	1048	-2207
H28	-0.4125	0.0590	-0.2055	-5276	-4326	2744
H29	-0.3657	0.1719	-0.3444	654	-1643	3243

**Cc1ccc(BCP(C)C)cc1**

Energy above the relaxed shape: 939.8 kJ/mol

atom	x (nm)	y (nm)	z (nm)	Fx (kJ/mol/nm)	Fy (kJ/mol/nm)	Fz (kJ/mol/nm)
C1	-0.0775	0.2631	0.3709	4505	3176	656
C2	-0.0825	0.1679	0.2309	-936	6617	11824
C3	-0.1681	0.0863	0.2762	-4688	-8816	-5825
C4	-0.1797	-0.0087	0.1464	-2961	-671	1404
C5	-0.1064	0.0065	0.0222	302	1913	2994
B6	-0.1252	-0.0896	-0.0906	849	-2039	-801
C7	-0.0052	-0.0945	-0.2075	-10778	-9770	2346
P8	0.0804	-0.2382	-0.2142	1891	-1348	286
C9	0.1699	-0.2028	-0.3640	651	-2045	-1564
C10	0.2058	-0.1624	-0.1093	1737	508	3640
C11	-0.0064	0.1118	0.0198	-4334	-100	5288
C12	-0.0077	0.2030	0.1377	7516	-185	-11264
H13	-0.0890	0.2157	0.4843	69	866	-3278
H14	-0.1314	0.3662	0.3621	497	-1991	154
H15	0.0509	0.3082	0.3668	-3486	-1219	499
H16	-0.2425	0.0812	0.3583	1148	87	-666
H17	-0.2680	-0.0888	0.1434	2007	1500	80
H18	-0.2165	-0.1750	-0.0797	896	767	-372
H19	-0.1022	-0.1273	-0.2952	2177	791	1739
H20	0.0027	-0.0106	-0.2340	3032	11588	-3726
H21	0.2074	-0.1002	-0.3756	-30	-505	37
H22	0.1129	-0.2397	-0.4510	-91	705	115
H23	0.2469	-0.2830	-0.3610	402	923	-166
H24	0.3032	-0.2201	-0.0827	-1532	859	-714
H25	0.1570	-0.1398	-0.0040	816	-603	-1772
H26	0.2301	-0.0586	-0.1455	100	-1046	72
H27	0.0558	0.1158	-0.0580	2371	664	-2738
H28	0.0826	0.2744	0.1162	-2127	-627	1748